Calculated bonds broken and formed (isolated molecules, 298.15 K, bond dissociation enthalpies in kJ/mol, ±3 kJ/mol):

CC(=O)c1cccc(C(=O)NCCN)c1 + hydrogen sulfide (S) → CC(=O)S + NCCNC(=O)c1ccccc1
Broken: C-C in CC(=O)c1cccc(C(=O)NCCN)c1 410.6, S-H in hydrogen sulfide (S) 380.5
Formed: C-S in CC(=O)S 310.1, C-H in NCCNC(=O)c1ccccc1 471.4
ΔH = 791.1 - 781.5 = 9.6 kJ/mol

CC(=O)c1cccc(C(=O)NCF)c1 + methane (C) → CC(=O)NCF + acetophenone (CC(=O)c1ccccc1)
Broken: C-C in CC(=O)c1cccc(C(=O)NCF)c1 425.6, C-H in methane (C) 438.0
Formed: C-C in CC(=O)NCF 372.7, C-H in acetophenone (CC(=O)c1ccccc1) 471.6
ΔH = 863.6 - 844.3 = 19.3 kJ/mol

CC(=O)c1cccc(C(=O)NCN(C)C)c1 + chlorine (ClCl) → hydrogen chloride (Cl) + CN(C)CNC(=O)c1cccc(C(=O)CCl)c1
Broken: H-C in CC(=O)c1cccc(C(=O)NCN(C)C)c1 404.3, Cl-Cl in chlorine (ClCl) 242.0
Formed: H-Cl in hydrogen chloride (Cl) 431.1, C-Cl in CN(C)CNC(=O)c1cccc(C(=O)CCl)c1 313.7
ΔH = 646.3 - 744.8 = -98.5 kJ/mol